**Acidities of COc1cccc(S(=O)(=O)NCO)c1, computed (gas phase, 298.15 K, machine-learned potential, ±2 kJ/mol)**

ion formed	atom	deprotonation enthalpy (kJ/mol)
COc1cccc(S(=O)(=O)[N-]CO)c1	N	1413.8